# Isomers of C7H12FNOS2 (calculated, isolated molecules, 298.15 K, ±0.9 kJ/mol)

| isomer | relative enthalpy (kJ/mol) |
| --- | --- |
| O[C@@H]([C@@H]1CCNCS1)[C@]1(F)CS1 | 6 |
| O[C@@H]([C@H]1CCNCS1)[C@]1(F)CS1 | 1 |
| O[C@@H]([C@@H]1CCNCS1)[C@@]1(F)CS1 | 0 |